# Computed bond lengths and angles of CC(=O)c1cccc(OCc2ccccc2)c1 (isolated molecules, atoms numbered as in the SMILES, hydrogens last)

bond: length (Å)
C1-C2: 1.508
C2=O3: 1.215
C2-C4: 1.495
C4:C5: 1.391
C5:C6: 1.394
C6:C7: 1.383
C7:C8: 1.399
C8-O9: 1.360
O9-C10: 1.422
C10-C11: 1.506
C11:C12: 1.391
C12:C13: 1.391
C13:C14: 1.389
C14:C15: 1.392
C15:C16: 1.389
C8:C17: 1.387
C17:C4: 1.399
C16:C11: 1.394

angle: value (degrees)
C1-C2-O3: 120.8
C1-C2-C4: 118.5
O3-C2-C4: 120.6
C2-C4-C5: 122.1
C2-C4-C17: 117.4
C5-C4-C17: 120.5
C4-C5-C6: 119.4
C5-C6-C7: 120.4
C6-C7-C8: 120.0
C7-C8-O9: 115.3
C7-C8-C17: 120.0
O9-C8-C17: 124.7
C8-O9-C10: 117.4
O9-C10-C11: 113.2